Computed geometry and vibrations (gas phase, Å, at the energy minimum)

C[C@H]1CS[C@@H]2[C@H](S)[C@@H](Br)[C@@H](CO)O[C@@H]21, C9H15BrO2S2

Harmonic vibrations (cm^-1): 52, 76, 94, 136, 146, 158, 159, 178, 208, 226, 230, 252, 301, 315, 322, 361, 404, 440, 450, 523, 576, 609, 615, 650, 695, 751, 771, 834, 857, 866, 916, 931, 945, 974, 990, 1035, 1045, 1060, 1084, 1090, 1120, 1128, 1153, 1167, 1190, 1198, 1229, 1243, 1261, 1272, 1286, 1310, 1318, 1332, 1340, 1354, 1368, 1387, 1389, 1398, 1419, 1450, 1486, 1504, 1514, 1526, 2684, 3006, 3018, 3040, 3055, 3058, 3072, 3081, 3089, 3114, 3117, 3122, 3132, 3140, 3795
Zero-point energy: 147.5 kcal/mol
Entropy at 298.15 K (vibrations below 60 cm^-1 counted as 60): 509.9 J/(mol K)
Rotational constants (GHz): 0.615, 0.322, 0.239

29
C[C@H]1CS[C@@H]2[C@H](S)[C@@H](Br)[C@@H](CO)O[C@@H]21
H -0.47 2.23 -1.18
H -1.77 -0.49 -1.58
C 2.11 -2.18 0.68
O -0.12 0.77 1.02
C -2.51 0.45 1.02
Br -2.89 2.30 -1.64
C -1.35 1.31 0.53
H 1.69 -0.57 2.05
C -0.92 0.19 -1.69
H 3.57 -0.01 0.21
C 1.66 -0.75 0.97
C 0.30 -0.47 -1.05
H 3.09 -2.36 1.12
S 1.88 0.36 -1.46
H -1.47 0.20 2.62
H -1.43 2.28 1.01
H -2.55 -0.51 0.50
H 2.20 -2.36 -0.39
C 0.25 -0.49 0.48
C -1.24 1.50 -0.98
H 0.35 -1.49 -1.42
H 1.42 -2.91 1.10
O -2.41 0.26 2.42
H -0.45 -1.27 0.82
C 2.52 0.28 0.24
S -0.75 0.35 -3.49
H 0.32 1.15 -3.45
H 2.43 1.26 0.70
H -3.45 0.96 0.83

CN[C@H]1COCN(CCO)C1, C7H16N2O2

Harmonic vibrations (cm^-1): 44, 74, 82, 139, 170, 201, 242, 246, 315, 352, 393, 429, 438, 464, 487, 519, 563, 620, 797, 857, 897, 925, 950, 972, 988, 1021, 1069, 1096, 1103, 1111, 1130, 1150, 1159, 1185, 1207, 1225, 1232, 1240, 1250, 1297, 1310, 1333, 1339, 1363, 1375, 1391, 1403, 1432, 1440, 1451, 1464, 1491, 1497, 1505, 1506, 1510, 1520, 1529, 1531, 2887, 2937, 2957, 2966, 2978, 2998, 3007, 3082, 3085, 3093, 3098, 3099, 3127, 3131, 3517, 3745
Zero-point energy: 152.6 kcal/mol
Entropy at 298.15 K (vibrations below 60 cm^-1 counted as 60): 440.4 J/(mol K)
Rotational constants (GHz): 1.813, 0.635, 0.530

27
CN[C@H]1COCN(CCO)C1
H -1.82 -0.50 1.35
H 1.56 -0.01 0.18
O -2.13 -0.23 -0.66
H -2.37 1.12 0.80
H 0.48 -1.15 1.00
H 2.41 -1.22 -2.48
H -0.30 0.89 2.64
H 0.25 -0.25 -1.89
H 2.74 -2.90 -2.02
H 2.82 -1.63 -0.81
H -0.19 2.86 -0.13
H -1.73 -1.71 -1.98
H -1.48 -2.16 -0.28
H -0.09 3.40 2.59
N 0.88 -2.22 -1.36
C 0.04 1.43 1.75
H 1.13 1.47 1.77
C -1.72 0.28 0.57
O -0.11 3.52 0.57
C 2.28 -1.97 -1.69
C 0.12 -1.01 -1.10
C -1.35 -1.36 -1.02
N -0.34 0.75 0.52
H 0.45 -2.72 -2.13
C 0.54 -0.38 0.22
C -0.50 2.85 1.75
H -1.59 2.85 1.85

c1snnc1CS[C@]12CCN[C@@H]1NCN2, C8H13N5S2

Harmonic vibrations (cm^-1): 16, 37, 81, 99, 128, 165, 184, 192, 240, 306, 327, 340, 368, 446, 514, 531, 563, 570, 633, 637, 657, 693, 710, 744, 798, 815, 820, 852, 860, 884, 903, 911, 917, 922, 978, 998, 1003, 1026, 1062, 1077, 1134, 1142, 1150, 1194, 1204, 1220, 1228, 1251, 1261, 1269, 1284, 1303, 1315, 1362, 1369, 1381, 1396, 1428, 1448, 1467, 1481, 1496, 1522, 1528, 1530, 2953, 3048, 3056, 3062, 3066, 3101, 3104, 3123, 3125, 3259, 3488, 3528, 3560
Zero-point energy: 141.3 kcal/mol
Entropy at 298.15 K (vibrations below 60 cm^-1 counted as 60): 484.2 J/(mol K)
Rotational constants (GHz): 1.170, 0.295, 0.270

28
c1snnc1CS[C@]12CCN[C@@H]1NCN2
H 0.06 -3.12 -1.49
S 1.00 4.73 -0.84
H -0.41 -4.02 -0.04
H -2.39 -2.93 -0.36
N 1.09 3.94 0.64
C -0.31 -3.02 -0.47
C 0.67 -2.16 0.38
H 2.21 0.36 -0.36
H 2.13 0.73 -2.08
C 1.40 2.28 -0.82
N -0.04 0.12 1.47
H 1.67 -2.12 -0.06
C 1.60 0.83 -1.13
H -2.33 0.26 -0.26
H 1.29 3.26 -2.79
H 0.65 0.85 1.39
C 1.26 3.31 -1.71
N -2.30 -0.15 0.67
C -0.07 -0.83 0.41
S 0.05 -0.10 -1.32
H -1.78 0.66 2.55
H -1.45 1.73 1.17
C -1.49 -1.34 0.58
H 0.75 -2.54 1.40
N 1.30 2.68 0.48
C -1.43 0.69 1.52
N -1.62 -2.29 -0.50
H -1.52 -1.82 1.57

C[C@H](CC=O)COc1ccccc1, C11H14O2

Harmonic vibrations (cm^-1): 29, 40, 70, 112, 130, 174, 192, 224, 232, 244, 350, 391, 419, 421, 511, 515, 616, 623, 695, 703, 735, 765, 831, 843, 845, 897, 930, 968, 977, 988, 996, 1011, 1013, 1033, 1049, 1102, 1131, 1164, 1170, 1186, 1195, 1237, 1280, 1283, 1318, 1329, 1359, 1383, 1404, 1411, 1420, 1427, 1453, 1492, 1502, 1514, 1525, 1539, 1637, 1653, 1778, 2927, 3017, 3022, 3037, 3053, 3069, 3083, 3112, 3121, 3183, 3189, 3203, 3212, 3222
Zero-point energy: 142.8 kcal/mol
Entropy at 298.15 K (vibrations below 60 cm^-1 counted as 60): 468.1 J/(mol K)
Rotational constants (GHz): 1.565, 0.391, 0.364

27
C[C@H](CC=O)COc1ccccc1
H -1.35 -1.10 -0.68
C 1.82 -2.18 3.07
H -0.71 0.71 -3.86
O -2.60 2.61 -0.07
H -2.29 0.78 -1.93
C -1.21 0.76 -1.75
H 2.22 -2.72 3.92
H -1.14 -1.52 1.54
C -0.08 -1.50 1.72
C 2.66 -1.46 2.23
H 0.29 2.22 -1.18
H 2.80 -0.21 0.48
H -1.21 4.02 -0.38
H -0.74 2.75 -2.49
H -0.85 -0.88 -3.11
H 3.73 -1.44 2.42
C -0.75 2.20 -1.54
C -0.51 0.14 -2.95
C 2.15 -0.77 1.15
C -1.01 -0.07 -0.50
C 0.45 -2.19 2.81
H -1.58 0.34 0.34
C -1.58 3.00 -0.59
C 0.78 -0.79 0.89
O 0.38 -0.08 -0.20
H 0.57 0.11 -2.79
H -0.21 -2.75 3.45

C[C@H](c1ccc(Cl)c(/C=C/c2nnsn2)c1)S(N)(=O)=O, C11H11ClN4O2S2

Harmonic vibrations (cm^-1): 17, 27, 40, 52, 59, 71, 108, 130, 136, 189, 200, 211, 223, 230, 250, 284, 292, 322, 338, 386, 402, 422, 438, 467, 502, 530, 551, 583, 590, 602, 618, 636, 675, 715, 739, 744, 753, 800, 837, 844, 874, 878, 904, 915, 949, 978, 1006, 1007, 1014, 1066, 1082, 1090, 1111, 1168, 1186, 1191, 1202, 1243, 1270, 1285, 1310, 1317, 1330, 1348, 1366, 1404, 1415, 1453, 1476, 1499, 1513, 1519, 1590, 1612, 1647, 1688, 3057, 3081, 3140, 3148, 3181, 3192, 3199, 3205, 3218, 3537, 3651
Zero-point energy: 138.0 kcal/mol
Entropy at 298.15 K (vibrations below 60 cm^-1 counted as 60): 602.3 J/(mol K)
Rotational constants (GHz): 0.405, 0.118, 0.097

31
C[C@H](c1ccc(Cl)c(/C=C/c2nnsn2)c1)S(N)(=O)=O
S -0.86 2.50 2.22
C -0.79 -2.31 0.19
N 3.17 -2.88 -3.14
C 1.12 -1.88 -1.36
Cl -0.55 -4.02 0.03
C -1.81 -1.87 1.03
C -0.23 -0.05 -0.31
O -1.52 1.77 3.26
H -3.54 1.87 1.30
H -2.41 -2.60 1.55
C -2.93 2.32 0.52
H 2.36 -0.15 -1.27
N 4.20 -3.12 -3.87
H -3.02 3.40 0.60
H 0.37 0.67 -0.86
H 1.32 2.85 2.35
C -2.03 -0.51 1.20
H -3.31 2.00 -0.45
C 3.24 -1.64 -2.55
C 0.04 -1.41 -0.49
N 4.32 -0.92 -2.83
C -1.47 1.90 0.65
O -0.89 3.93 2.18
H 1.04 -2.88 -1.75
C -1.24 0.41 0.51
H 0.92 1.28 2.81
H -0.86 2.42 -0.08
S 5.22 -1.82 -3.82
C 2.20 -1.14 -1.67
N 0.73 2.05 2.19
H -2.81 -0.18 1.87